# Computed electron affinities of radicals (gas phase, 298.15 K, ±0.03 eV)

radical	anion	electron affinity (eV)
CC1=C[C]1C(=O)O	CC1=C[C-]1C(=O)O	0.732
CC1CCCC[N]C1	CC1CCCC[N-]C1	0.797
CC(C)c1cccc(C(=O)[CH]N(C)C)c1	CC(C)c1cccc(C(=O)[CH-]N(C)C)c1	1.390
CN(C)C1[CH]C(=O)N(S(C)(=O)=O)CC1	CN(C)C1[CH-]C(=O)N(S(C)(=O)=O)CC1	2.320
[CH2]C(=O)ON1CC(C(F)(F)F)CC1=O	[CH2-]C(=O)ON1CC(C(F)(F)F)CC1=O	2.474
[CH2]S(=O)(=O)N1CCC(N(C)C)CC1=O	[CH2-]S(=O)(=O)N1CCC(N(C)C)CC1=O	2.489
CC(=O)ON1CC(C(F)(F)F)[CH]C1=O	CC(=O)ON1CC(C(F)(F)F)[CH-]C1=O	2.691
[C]#CCC(C)(C)N(C)C	[C-]#CCC(C)(C)N(C)C	2.994
CC1=CC1C([O])=O	CC1=CC1C(=O)[O-]	3.186